Geometry (calculated, gas phase, Å, at the energy minimum)

C=C/C=C/C=C/C=C/C(N)=O, C9H11NO:

Rotational constants (GHz): 7.312, 0.253, 0.244

22
C=C/C=C/C=C/C=C/C(N)=O C9H11NO
C -3.064 1.429 2.735
H -0.362 -1.197 0.932
H -1.371 1.750 0.772
C 0.401 0.151 -0.493
H 0.357 1.162 -0.884
H 2.086 0.578 -2.548
H 3.832 -0.033 -4.222
H -3.735 0.060 4.138
C 3.048 -1.354 -2.772
H 4.522 -1.748 -4.235
C -0.403 -0.187 0.538
C -1.326 0.735 1.151
C 3.845 -1.029 -3.799
C 1.323 -0.763 -1.116
C -2.144 0.415 2.167
H -4.449 1.633 4.214
H -2.145 -0.586 2.582
H 3.080 -2.359 -2.367
N -3.857 0.973 3.746
O -3.128 2.576 2.332
C 2.124 -0.431 -2.150
H 1.364 -1.773 -0.721

C=C/C=C/C=C\C=C\C(N)=O, C9H11NO:

Rotational constants (GHz): 3.042, 0.323, 0.292

22
C=C/C=C/C=C\C=C\C(N)=O C9H11NO
H 0.583 -2.501 0.751
H -1.689 3.308 4.138
H -0.139 -1.008 2.443
H 1.147 -3.056 -1.589
C 0.492 -1.156 -0.934
C -0.073 -0.631 1.429
C -0.442 0.752 1.247
C 0.341 -1.485 0.464
H 1.624 -2.356 -5.082
N 1.464 -2.596 -4.122
C -0.845 1.536 2.269
H 0.269 -0.155 -1.280
C -1.222 2.924 2.115
C 1.039 -1.616 -3.277
H -1.168 3.337 1.114
H 1.743 -3.497 -3.787
H -0.894 1.117 3.269
O 0.783 -0.491 -3.668
H -0.396 1.180 0.253
C -1.625 3.698 3.131
C 0.906 -2.035 -1.860
H -1.899 4.731 2.977

CO[C@@H]1CS[C@@H](C(C)(C)CBr)[C@H](C(F)(F)F)C1, C11H18BrF3OS:

Rotational constants (GHz): 0.558, 0.208, 0.191

35
CO[C@@H]1CS[C@@H](C(C)(C)CBr)[C@H](C(F)(F)F)C1 C11H18BrF3OS
H -2.731 0.850 0.639
H 0.974 -1.031 2.085
H 0.318 3.031 0.357
H -0.949 3.928 -0.469
S -1.421 -0.907 -1.119
C -0.178 -2.195 -0.945
H -2.744 2.878 -1.653
F 2.395 1.557 -0.469
Br -1.342 2.070 -3.515
H -0.702 -0.822 1.632
H -2.875 1.118 -1.835
C 2.021 -3.498 1.622
C -1.203 1.795 -0.601
C -0.334 0.527 -0.786
O 1.597 -2.903 0.416
F 2.375 -0.507 -1.049
H 1.302 -4.249 1.962
H -0.633 -3.123 -1.284
H -2.670 2.615 0.760
H 0.320 3.128 -1.403
C -2.066 1.712 0.663
C 0.309 -2.319 0.494
H 2.973 -3.979 1.418
C 0.300 -0.978 1.232
H 0.563 1.110 1.091
C 2.080 0.321 -0.046
H 0.666 -1.977 -1.595
H 0.252 0.673 -1.695
C -0.318 3.040 -0.526
F 2.912 0.037 0.966
H -0.355 -2.999 1.042
H -1.445 1.641 1.556
C 0.631 0.266 0.403
H 2.165 -2.762 2.417
C -2.185 1.953 -1.763

CO[C@@H]1CS[C@H](C(C)(C)CBr)[C@@H](C(F)(F)F)C1, C11H18BrF3OS:

Rotational constants (GHz): 0.492, 0.211, 0.183

35
CO[C@@H]1CS[C@H](C(C)(C)CBr)[C@@H](C(F)(F)F)C1 C11H18BrF3OS
C -1.648 -2.638 -0.509
H -0.455 1.155 -1.410
C 1.841 4.063 -0.125
C -0.237 -2.055 -0.387
C 0.729 -3.170 0.012
H -2.068 -2.873 0.468
H 0.668 -3.989 -0.699
H -2.325 -1.956 -1.022
H -0.570 -1.410 1.595
S 1.439 -0.374 1.184
F -1.088 1.167 2.595
H -2.016 -0.161 -0.210
C -0.644 1.446 -0.377
H -1.616 -3.559 -1.093
H -1.405 2.224 -0.407
C -1.905 0.669 1.663
C -0.224 -0.926 0.681
H 1.749 -2.807 0.082
Br 0.357 -3.972 1.750
H 0.229 -2.426 -2.463
C 1.763 1.025 0.093
H 0.519 2.388 1.187
C -1.197 0.238 0.390
F -2.827 1.609 1.407
H -0.419 -0.820 -2.168
H 1.924 4.896 -0.817
C 0.238 -1.589 -1.764
F -2.555 -0.362 2.223
H 2.830 3.617 0.007
H 1.488 4.431 0.842
H 1.254 -1.196 -1.722
H 1.914 0.715 -0.941
H 2.700 1.438 0.465
O 0.917 3.154 -0.686
C 0.643 2.047 0.154

CO[C@@H]1CS[C@H](C(C)(C)CBr)[C@H](C(F)(F)F)C1, C11H18BrF3OS:

Rotational constants (GHz): 0.423, 0.231, 0.175

35
CO[C@@H]1CS[C@H](C(C)(C)CBr)[C@H](C(F)(F)F)C1 C11H18BrF3OS
H -2.902 -1.019 -0.392
C -0.534 0.326 -1.100
H 0.632 -2.170 -0.144
C 2.003 0.333 -1.703
H -2.702 -2.353 -1.558
O 1.129 1.033 2.966
H -0.773 0.806 -2.051
C 0.780 1.974 3.959
H 2.416 0.815 0.787
H -0.832 -3.112 -0.363
C -0.919 -1.174 -1.298
H 1.305 1.686 4.865
C 1.371 0.520 0.691
S -1.634 1.259 0.028
C -0.381 -1.712 -2.630
F 1.638 0.445 -2.984
H 1.309 -0.533 0.955
H -0.293 1.981 4.163
H -1.486 1.589 2.321
Br -3.333 -0.258 -2.695
H -0.824 -2.692 -2.817
H 0.889 1.854 -0.892
F 3.088 1.106 -1.543
C -2.443 -1.324 -1.326
F 2.412 -0.930 -1.506
C -0.903 0.957 1.652
H 1.090 2.981 3.668
C -0.453 -2.107 -0.175
C 0.909 0.770 -0.748
H -0.650 -1.061 -3.459
H 0.695 -1.838 -2.619
C 0.571 1.322 1.698
H -1.033 -0.077 1.968
H 0.678 2.393 1.480
H -0.819 -1.791 0.800

O=CCBCCO, C4H9BO2:

Rotational constants (GHz): 8.215, 0.943, 0.897

16
O=CCBCCO C4H9BO2
H -1.515 0.776 -1.064
C 1.092 0.341 0.582
O 1.719 -0.304 -1.586
C -1.578 0.668 0.032
H 2.170 -1.452 0.085
O -3.655 0.417 1.194
C -2.882 0.018 0.356
C 2.136 -0.404 -0.224
H 3.131 0.029 -0.098
B -0.332 -0.241 0.297
H 1.294 0.194 1.650
H -0.465 -1.430 0.262
H 2.340 -0.780 -2.138
H -1.513 1.662 0.471
H 1.160 1.412 0.389
H -3.101 -0.906 -0.209